Relaxed molecules: computed positions (Å); atoms in the order of the SMILES, hydrogens last

COCCC(=O)/C=C\C(C)C

C1: at (-4.404, 2.486, 0.998)
O2: at (-3.410, 2.271, 0.024)
C3: at (-2.370, 1.456, 0.523)
C4: at (-1.351, 1.294, -0.578)
C5: at (-0.179, 0.433, -0.171)
O6: at (-0.105, -0.050, 0.945)
C7: at (0.857, 0.238, -1.211)
C8: at (1.827, -0.687, -1.179)
C9: at (2.093, -1.711, -0.117)
C10: at (2.610, -2.998, -0.752)
C11: at (3.107, -1.154, 0.886)
H12: at (-5.171, 3.110, 0.548)
H13: at (-3.993, 2.997, 1.875)
H14: at (-4.851, 1.542, 1.322)
H15: at (-1.911, 1.916, 1.404)
H16: at (-2.760, 0.481, 0.831)
H17: at (-0.974, 2.271, -0.890)
H18: at (-1.818, 0.855, -1.464)
H19: at (0.792, 0.895, -2.070)
H20: at (2.518, -0.703, -2.018)
H21: at (1.169, -1.911, 0.421)
H22: at (2.795, -3.753, 0.013)
H23: at (3.550, -2.817, -1.279)
H24: at (1.895, -3.405, -1.466)
H25: at (2.708, -0.268, 1.378)
H26: at (4.038, -0.886, 0.384)
H27: at (3.334, -1.901, 1.645)

Double bonds: C5=O6, C7=C8

C=C[C@@H](C#CC)S/C=C\[Si](C)(C)C

C1: at (-3.907, 0.473, 0.718)
C2: at (-3.242, -0.574, 0.235)
C3: at (-2.392, -0.555, -1.004)
C4: at (-2.418, 0.707, -1.731)
C5: at (-2.420, 1.769, -2.303)
C6: at (-2.411, 3.046, -3.010)
S7: at (-0.672, -1.056, -0.597)
C8: at (-0.201, 0.285, 0.426)
C9: at (0.988, 0.392, 1.038)
Si10: at (2.416, -0.813, 0.984)
C11: at (3.783, -0.096, 2.035)
C12: at (3.016, -1.027, -0.772)
C13: at (1.892, -2.468, 1.678)
H14: at (-4.487, 0.385, 1.625)
H15: at (-3.888, 1.429, 0.215)
H16: at (-3.264, -1.527, 0.749)
H17: at (-2.710, -1.363, -1.667)
H18: at (-3.402, 3.496, -3.007)
H19: at (-1.719, 3.739, -2.536)
H20: at (-2.101, 2.908, -4.044)
H21: at (-0.968, 1.046, 0.522)
H22: at (1.111, 1.296, 1.628)
H23: at (3.456, 0.043, 3.066)
H24: at (4.654, -0.755, 2.047)
H25: at (4.106, 0.874, 1.652)
H26: at (2.226, -1.410, -1.419)
H27: at (3.853, -1.728, -0.810)
H28: at (3.354, -0.076, -1.185)
H29: at (2.723, -3.175, 1.658)
H30: at (1.070, -2.896, 1.103)
H31: at (1.558, -2.367, 2.711)

Double bonds: C1=C2, C8=C9
Triple bond: C4#C5

C=C[C@@H](OC(=O)CC(C)C)c1cccs1

C1: at (1.014, -3.458, 1.577)
C2: at (1.920, -2.528, 1.292)
C3: at (1.648, -1.247, 0.565)
O4: at (0.254, -1.225, 0.194)
C5: at (-0.047, -0.505, -0.905)
O6: at (0.775, 0.066, -1.577)
C7: at (-1.525, -0.547, -1.186)
C8: at (-2.015, 0.649, -1.993)
C9: at (-1.879, 1.936, -1.188)
C10: at (-3.460, 0.428, -2.421)
C11: at (1.981, -0.036, 1.382)
C12: at (2.507, 1.145, 0.934)
C13: at (2.651, 2.109, 1.968)
C14: at (2.225, 1.638, 3.177)
S15: at (1.655, 0.029, 3.070)
H16: at (-0.020, -3.344, 1.285)
H17: at (1.297, -4.354, 2.110)
H18: at (2.951, -2.653, 1.597)
H19: at (2.241, -1.202, -0.349)
H20: at (-1.712, -1.477, -1.729)
H21: at (-2.060, -0.625, -0.238)
H22: at (-1.388, 0.728, -2.883)
H23: at (-2.219, 2.793, -1.769)
H24: at (-0.845, 2.116, -0.898)
H25: at (-2.487, 1.884, -0.283)
H26: at (-4.109, 0.332, -1.548)
H27: at (-3.564, -0.478, -3.018)
H28: at (-3.822, 1.268, -3.013)
H29: at (2.761, 1.309, -0.103)
H30: at (3.050, 3.101, 1.822)
H31: at (2.222, 2.148, 4.125)

Double bonds: C1=C2, C5=O6
Aromatic bonds: C11:C12, C11:S15, C12:C13, C13:C14, C14:S15

CC(=O)CCN=C=N

C1: at (0.401, -0.953, -2.196)
C2: at (0.534, -0.251, -0.873)
O3: at (0.880, 0.908, -0.790)
C4: at (0.212, -1.072, 0.359)
C5: at (0.080, -0.227, 1.612)
N6: at (-1.107, 0.614, 1.515)
C7: at (-1.062, 1.818, 1.336)
N8: at (-1.139, 3.041, 1.304)
H9: at (-0.655, -1.138, -2.395)
H10: at (0.816, -0.339, -2.989)
H11: at (0.898, -1.923, -2.169)
H12: at (-0.706, -1.636, 0.183)
H13: at (1.012, -1.807, 0.483)
H14: at (-0.045, -0.878, 2.475)
H15: at (0.979, 0.373, 1.752)
H16: at (-1.099, 3.470, 0.390)

Double bonds: C2=O3, N6=C7, C7=N8

O=C(O)[C@@H](O)[C@H](O)CC(F)F

O1: at (-0.002, -1.532, 2.636)
C2: at (0.335, -1.530, 1.481)
O3: at (1.594, -1.723, 1.100)
C4: at (-0.692, -1.328, 0.370)
O5: at (-1.926, -0.985, 0.928)
C6: at (-0.275, -0.251, -0.630)
O7: at (0.858, -0.781, -1.316)
C8: at (0.019, 1.078, 0.047)
C9: at (0.078, 2.210, -0.936)
F10: at (1.031, 1.950, -1.894)
F11: at (0.445, 3.357, -0.325)
H12: at (1.653, -1.567, 0.140)
H13: at (-0.757, -2.272, -0.183)
H14: at (-1.828, -1.124, 1.880)
H15: at (-1.111, -0.135, -1.327)
H16: at (1.245, -0.083, -1.851)
H17: at (-0.777, 1.293, 0.760)
H18: at (0.968, 1.032, 0.584)
H19: at (-0.859, 2.387, -1.464)

Double bond: O1=C2

Fc1ccc(CSC[SiH3])cc1

F1: at (-0.485, -4.119, -1.395)
C2: at (-0.679, -2.935, -0.790)
C3: at (-0.045, -2.685, 0.411)
C4: at (-0.258, -1.455, 1.028)
C5: at (-1.089, -0.497, 0.455)
C6: at (-1.293, 0.831, 1.119)
S7: at (-0.489, 2.205, 0.245)
C8: at (1.223, 1.657, 0.291)
Si9: at (2.336, 2.913, -0.550)
C10: at (-1.706, -0.785, -0.764)
C11: at (-1.510, -2.006, -1.393)
H12: at (0.597, -3.437, 0.846)
H13: at (0.228, -1.244, 1.971)
H14: at (-0.930, 0.807, 2.146)
H15: at (-2.348, 1.102, 1.141)
H16: at (1.318, 0.694, -0.216)
H17: at (1.545, 1.531, 1.327)
H18: at (3.719, 2.398, -0.530)
H19: at (2.285, 4.200, 0.167)
H20: at (1.906, 3.112, -1.946)
H21: at (-2.339, -0.041, -1.229)
H22: at (-1.985, -2.244, -2.334)

Aromatic bonds: C2:C3, C2:C11, C3:C4, C4:C5, C5:C10, C10:C11